Calculated enthalpies of isomers of C15H14N4O3S (isolated molecules, 298.15 K, from a machine-learned potential, ±4 kJ/mol)

isomer: ΔH relative to the lowest isomer listed (kJ/mol)
- O=C(C[C@@H](O)[C@@H]1CCOc2snnc21)c1cncc2cc[nH]c12: 0.0
- COc1c([C@@H](O)c2ccncc2)ccc(Oc2nnsn2)c1C: 88.3
- O=C(Oc1cnccc1/N=C/c1csnn1)[C@@]12CCC[C@@H]1OC2: 120.1